## Calculated proton affinities (isolated molecules, 298.15 K, ±0.5 kcal/mol)

### COC1CC=CCC1

{"ion_formed": "C[OH+]C1CC=CCC1", "atom": "O", "proton_affinity_kcal_per_mol": 201.2}

### CCC1CC(Cc2ccccc2)CO1

{"ion_formed": "CCC1CC(Cc2ccccc2)C[OH+]1", "atom": "O", "proton_affinity_kcal_per_mol": 211.0}

### O=CCC(=O)CC(F)(F)F

{"ion_formed": "O=CCC(=[OH+])CC(F)(F)F", "atom": "O", "proton_affinity_kcal_per_mol": 192.8}
{"ion_formed": "O=C(CC=[OH+])CC(F)(F)F", "atom": "O", "proton_affinity_kcal_per_mol": 192.5}

### NC=CC(=O)CCF

{"ion_formed": "NC=CC(=[OH+])CCF", "atom": "O", "proton_affinity_kcal_per_mol": 219.3}
{"ion_formed": "[NH3+]C=CC(=O)CCF", "atom": "N", "proton_affinity_kcal_per_mol": 203.7}

### CCc1coc(NC(C)=O)n1

{"ion_formed": "CCc1coc(NC(C)=O)[nH+]1", "atom": "N", "proton_affinity_kcal_per_mol": 227.9}
{"ion_formed": "CCc1coc(NC(C)=[OH+])n1", "atom": "O", "proton_affinity_kcal_per_mol": 217.5}

### NC(CCO)C(=O)O

{"ion_formed": "[NH3+]C(CCO)C(=O)O", "atom": "N", "proton_affinity_kcal_per_mol": 224.5}
{"ion_formed": "NC(CCO)C(O)=[OH+]", "atom": "O", "proton_affinity_kcal_per_mol": 212.8}

### C=CCOC(C=C)OC(C)=O

{"ion_formed": "C=CCOC(C=C)OC(C)=[OH+]", "atom": "O", "proton_affinity_kcal_per_mol": 205.8}
{"ion_formed": "C=CC[OH+]C(C=C)OC(C)=O", "atom": "O", "proton_affinity_kcal_per_mol": 203.6}

### O=[N+]([O-])C1CCCCS1

{"ion_formed": "O=[N+]([O-])C1CCCC[SH+]1", "atom": "S", "proton_affinity_kcal_per_mol": 191.3}

### COCC(CO)c1ccc(F)cc1

{"ion_formed": "C[OH+]CC(CO)c1ccc(F)cc1", "atom": "O", "proton_affinity_kcal_per_mol": 208.7}
{"ion_formed": "COCC(C[OH2+])c1ccc(F)cc1", "atom": "O", "proton_affinity_kcal_per_mol": 207.5}

### N#CCNCS

{"ion_formed": "N#CC[NH2+]CS", "atom": "N", "proton_affinity_kcal_per_mol": 203.3}
{"ion_formed": "[NH+]#CCNCS", "atom": "N", "proton_affinity_kcal_per_mol": 190.0}

### Cc1ccc(CC(F)CN)cc1

{"ion_formed": "Cc1ccc(CC(F)C[NH3+])cc1", "atom": "N", "proton_affinity_kcal_per_mol": 226.1}

### CC#CC(C)C(=O)O

{"ion_formed": "CC#CC(C)C(O)=[OH+]", "atom": "O", "proton_affinity_kcal_per_mol": 199.1}